# Conformers, computed (isolated molecules, atoms numbered as in the SMILES, hydrogens last, ±0.1 kcal/mol)

## CC(C)(C)[C@H]1CCC[C@@H](N)O1

conformer	shape	relative energy (kcal/mol)
1	C1-C2-C5-C6 177°; C8-C9-N10-H29 179°; C2 on C5 equatorial; N10 on C9 equatorial	0.00
2	C1-C2-C5-C6 176°; C8-C9-N10-H29 -69°; C2 on C5 equatorial; N10 on C9 equatorial	4.14
3	C1-C2-C5-C6 -176°; C8-C9-N10-H29 178°	5.42
4	C1-C2-C5-C6 -58°; C8-C9-N10-H29 62°	7.16

## CC(C)(C)[C@H]1CCC[C@H](S(C)(=O)=O)O1

conformer	shape	relative energy (kcal/mol)
1	C1-C2-C5-C6 61°; C8-C9-S10-C11 180°; C2 on C5 equatorial; S10 on C9 axial	0.00
2	C1-C2-C5-C6 175°; C8-C9-S10-C11 178°	2.12
3	C1-C2-C5-C6 59°; C8-C9-S10-C11 81°; C2 on C5 equatorial; S10 on C9 axial	3.80

## CC(C)(C)[C@H]1CCC[C@@H](S(C)(=O)=O)O1

conformer	shape	relative energy (kcal/mol)
1	C1-C2-C5-C6 60°; C8-C9-S10-C11 174°; C2 on C5 equatorial; S10 on C9 equatorial	0.00
2	C1-C2-C5-C6 176°; C8-C9-S10-C11 72°; C2 on C5 equatorial; S10 on C9 equatorial	0.69
3	C1-C2-C5-C6 60°; C8-C9-S10-C11 -67°; C2 on C5 equatorial; S10 on C9 equatorial	3.97
4	C1-C2-C5-C6 175°; C8-C9-S10-C11 170°	4.03
5	C1-C2-C5-C6 -179°; C8-C9-S10-C11 -178°	4.17

## CC(C)(C)[C@H]1CCC[C@@H](S)O1

conformer	shape	relative energy (kcal/mol)
1	C1-C2-C5-C6 177°; C8-C9-S10-H29 53°; C2 on C5 equatorial; S10 on C9 equatorial	0.00
2	C1-C2-C5-C6 178°; C8-C9-S10-H29 -60°; C2 on C5 equatorial; S10 on C9 equatorial	1.74
3	C1-C2-C5-C6 -67°; C8-C9-S10-H29 176°	4.96
4	C1-C2-C5-C6 65°; C8-C9-S10-H29 -171°	5.16
5	C1-C2-C5-C6 54°; C8-C9-S10-H29 -71°	6.23

## CC(C)[C@H]1CCC[C@@H](Br)O1

conformer	shape	relative energy (kcal/mol)
1	C1-C2-C4-C5 -179°; C2 on C4 equatorial; Br9 on C8 equatorial	0.00
2	C1-C2-C4-C5 -63°; C2 on C4 equatorial; Br9 on C8 equatorial	0.22
3	C1-C2-C4-C5 61°; C2 on C4 axial; Br9 on C8 axial	0.43
4	C1-C2-C4-C5 -179°	4.48
5	C1-C2-C4-C5 -171°	4.57

## CC(C)[C@H]1CCC[C@@H](C(F)(F)F)O1

conformer	shape	relative energy (kcal/mol)
1	C1-C2-C4-C5 -179°; C7-C8-C9-F10 -60°; C2 on C4 equatorial; C9 on C8 equatorial	0.00
2	C1-C2-C4-C5 -63°; C7-C8-C9-F10 -179°; C2 on C4 equatorial; C9 on C8 equatorial	0.22
3	C1-C2-C4-C5 57°; C7-C8-C9-F10 -64°	4.71
4	C1-C2-C4-C5 177°; C7-C8-C9-F10 -176°	5.39
5	C1-C2-C4-C5 -66°; C7-C8-C9-F10 176°	5.41